Bond strengths (calculated, isolated molecules, 298.15 K, some bonds left out, ±0.6 kcal/mol):

N#Cc1ccc2ccc(F)nc2c1:

| bond | radicals formed | bond dissociation enthalpy (kcal/mol) |
| --- | --- | --- |
| C-H | N#Cc1c[c]c2ccc(F)nc2c1 + hydrogen atom, [H] | 113.7 |
| C-H | N#Cc1ccc2[c]cc(F)nc2c1 + hydrogen atom, [H] | 113.7 |
| C-H | N#Cc1[c]cc2ccc(F)nc2c1 + hydrogen atom, [H] | 115.2 |
| C-H | N#Cc1ccc2c[c]c(F)nc2c1 + hydrogen atom, [H] | 115.3 |
| C-H | N#Cc1[c]c2nc(F)ccc2cc1 + hydrogen atom, [H] | 117.1 |
| C-F | N#Cc1ccc2cc[c]nc2c1 + fluorine atom, [F] | 126.0 |
| C-C | [C]#N + Fc1ccc2cc[c]cc2n1 | 132.7 |

CC(=O)N=CS(C)(=O)=O:

| bond | radicals formed | bond dissociation enthalpy (kcal/mol) |
| --- | --- | --- |
| C-S | [CH]=NC(C)=O + C[S](=O)=O | 65.5 |
| C-C | methyl radical, [CH3] + CS(=O)(=O)C=N[C]=O | 68.2 |
| C-S | CC(=O)N=C[S](=O)=O + methyl radical, [CH3] | 71.3 |
| C-N | acetyl radical, C[C]=O + CS(=O)(=O)C=[N] | 74.8 |
| C-H | [CH2]C(=O)N=CS(C)(=O)=O + hydrogen atom, [H] | 97.6 |
| C-H | CC(=O)N=[C]S(C)(=O)=O + hydrogen atom, [H] | 98.1 |
| C-H | [CH2]S(=O)(=O)C=NC(C)=O + hydrogen atom, [H] | 104.1 |

COC(=O)Cc1cccc(N[N+](=O)[O-])c1:

| bond | radicals formed | bond dissociation enthalpy (kcal/mol) |
| --- | --- | --- |
| N-N | COC(=O)Cc1cccc([NH])c1 + O=[N+][O-] | 34.9 |
| C-C | CO[C]=O + [CH2]c1cccc(N[N+](=O)[O-])c1 | 81.1 |
| C-H | COC(=O)[CH]c1cccc(N[N+](=O)[O-])c1 + hydrogen atom, [H] | 84.0 |
| N-H | COC(=O)Cc1cccc([N][N+](=O)[O-])c1 + hydrogen atom, [H] | 88.0 |
| C-O | methyl radical, [CH3] + [O]C(=O)Cc1cccc(N[N+](=O)[O-])c1 | 88.5 |
| C-C | [CH2]C(=O)OC + O=[N+]([O-])Nc1c[c]ccc1 | 99.0 |
| C-H | [CH2]OC(=O)Cc1cccc(N[N+](=O)[O-])c1 + hydrogen atom, [H] | 99.8 |
| C-O | methoxy radical, C[O] + O=[C]Cc1cccc(N[N+](=O)[O-])c1 | 100.4 |
| C-N | COC(=O)Cc1c[c]ccc1 + [NH][N+](=O)[O-] | 102.7 |
| C-H | COC(=O)Cc1c[c]cc(N[N+](=O)[O-])c1 + hydrogen atom, [H] | 113.2 |
| C-H | COC(=O)Cc1[c]ccc(N[N+](=O)[O-])c1 + hydrogen atom, [H] | 113.6 |
| C-H | COC(=O)Cc1cc[c]c(N[N+](=O)[O-])c1 + hydrogen atom, [H] | 114.3 |
| C-H | COC(=O)Cc1[c]c(N[N+](=O)[O-])ccc1 + hydrogen atom, [H] | 114.5 |

COC(=O)c1cccnc1C(C)(C)[Si](C)(C)C:

| bond | radicals formed | bond dissociation enthalpy (kcal/mol) |
| --- | --- | --- |
| C-C | COC(=O)c1cccnc1[C](C)[Si](C)(C)C + methyl radical, [CH3] | 72.5 |
| C-Si | COC(=O)c1cccnc1[C](C)C + C[Si](C)C | 72.9 |
| C-O | methyl radical, [CH3] + CC(C)(c1ncccc1C([O])=O)[Si](C)(C)C | 86.1 |
| C-C | COC(=O)c1[c]nccc1 + C[C](C)[Si](C)(C)C | 87.8 |
| C-Si | COC(=O)c1cccnc1C(C)(C)[Si](C)C + methyl radical, [CH3] | 92.1 |
| C-O | methoxy radical, C[O] + CC(C)(c1ncccc1[C]=O)[Si](C)(C)C | 96.7 |
| C-C | CO[C]=O + CC(C)(c1[c]cccn1)[Si](C)(C)C | 98.8 |
| C-H | [CH2]C(C)(c1ncccc1C(=O)OC)[Si](C)(C)C + hydrogen atom, [H] | 99.0 |
| C-H | [CH2]OC(=O)c1cccnc1C(C)(C)[Si](C)(C)C + hydrogen atom, [H] | 99.5 |
| C-H | [CH2][Si](C)(C)C(C)(C)c1ncccc1C(=O)OC + hydrogen atom, [H] | 101.1 |
| C-H | COC(=O)c1cc[c]nc1C(C)(C)[Si](C)(C)C + hydrogen atom, [H] | 106.3 |
| C-H | COC(=O)c1[c]ccnc1C(C)(C)[Si](C)(C)C + hydrogen atom, [H] | 112.1 |
| C-H | COC(=O)c1c[c]cnc1C(C)(C)[Si](C)(C)C + hydrogen atom, [H] | 113.9 |

C=Cc1cccnc1[N+](=O)[O-]:

| bond | radicals formed | bond dissociation enthalpy (kcal/mol) |
| --- | --- | --- |
| C-N | C=Cc1[c]nccc1 + O=[N+][O-] | 62.7 |
| C-H | C=[C]c1cccnc1[N+](=O)[O-] + hydrogen atom, [H] | 103.2 |
| C-H | C=Cc1cc[c]nc1[N+](=O)[O-] + hydrogen atom, [H] | 109.5 |
| C-H | [CH]=Cc1cccnc1[N+](=O)[O-] + hydrogen atom, [H] | 111.0 |
| C-H | C=Cc1[c]ccnc1[N+](=O)[O-] + hydrogen atom, [H] | 112.5 |
| C-H | C=Cc1c[c]cnc1[N+](=O)[O-] + hydrogen atom, [H] | 114.1 |
| C-C | vinyl radical, [CH]=C + O=[N+]([O-])c1[c]cccn1 | 115.9 |

Cc1ccc(CC(CO)P(C)C)cc1:

| bond | radicals formed | bond dissociation enthalpy (kcal/mol) |
| --- | --- | --- |
| C-P | Cc1ccc(C[CH]CO)cc1 + C[P]C | 71.9 |
| C-C | [CH2]c1ccc(C)cc1 + CP(C)[CH]CO | 72.7 |
| C-P | C[P]C(CO)Cc1ccc(C)cc1 + methyl radical, [CH3] | 74.7 |
| C-C | Cc1ccc(C[CH]P(C)C)cc1 + [CH2]O | 81.8 |
| C-H | Cc1ccc([CH]C(CO)P(C)C)cc1 + hydrogen atom, [H] | 86.3 |
| C-H | [CH2]c1ccc(CC(CO)P(C)C)cc1 + hydrogen atom, [H] | 90.4 |
| C-O | [CH2]C(Cc1ccc(C)cc1)P(C)C + hydroxyl radical, [OH] | 93.4 |
| C-H | Cc1ccc(C[C](CO)P(C)C)cc1 + hydrogen atom, [H] | 94.1 |
| C-H | Cc1ccc(CC([CH]O)P(C)C)cc1 + hydrogen atom, [H] | 94.1 |
| C-H | [CH2]P(C)C(CO)Cc1ccc(C)cc1 + hydrogen atom, [H] | 98.4 |
| C-C | Cc1cc[c]cc1 + [CH2]C(CO)P(C)C | 101.7 |
| C-C | methyl radical, [CH3] + CP(C)C(CO)Cc1cc[c]cc1 | 103.2 |
| O-H | Cc1ccc(CC(C[O])P(C)C)cc1 + hydrogen atom, [H] | 105.2 |
| C-H | Cc1c[c]c(CC(CO)P(C)C)cc1 + hydrogen atom, [H] | 112.1 |
| C-H | Cc1[c]cc(CC(CO)P(C)C)cc1 + hydrogen atom, [H] | 112.2 |

COC(=O)C1(S)CCC(COc2ccc(NO)cc2C(F)F)SC1:

| bond | radicals formed | bond dissociation enthalpy (kcal/mol) |
| --- | --- | --- |
| N-O | COC(=O)C1(S)CCC(COc2ccc([NH])cc2C(F)F)SC1 + hydroxyl radical, [OH] | 48.5 |
| C-O | [CH2]C1CCC(S)(C(=O)OC)CS1 + [O]c1ccc(NO)cc1C(F)F | 60.7 |
| C-S | COC(=O)[C]1CCC(COc2ccc(NO)cc2C(F)F)SC1 + sulfanyl radical, [SH] | 65.9 |
| O-H | COC(=O)C1(S)CCC(COc2ccc(N[O])cc2C(F)F)SC1 + hydrogen atom, [H] | 71.5 |
| N-H | COC(=O)C1(S)CCC(COc2ccc([N]O)cc2C(F)F)SC1 + hydrogen atom, [H] | 72.8 |
| C-C | COC(=O)C1(S)CC[CH]SC1 + [CH2]Oc1ccc(NO)cc1C(F)F | 82.9 |
| C-N | COC(=O)C1(S)CCC(COc2cc[c]cc2C(F)F)SC1 + [NH]O | 84.3 |
| C-C | CO[C]=O + ONc1ccc(OCC2CC[C](S)CS2)c(C(F)F)c1 | 85.9 |
| C-O | methyl radical, [CH3] + [O]C(=O)C1(S)CCC(COc2ccc(NO)cc2C(F)F)SC1 | 87.6 |
| S-H | COC(=O)C1([S])CCC(COc2ccc(NO)cc2C(F)F)SC1 + hydrogen atom, [H] | 88.1 |
| C-H | COC(=O)C1(S)CC[C](COc2ccc(NO)cc2C(F)F)SC1 + hydrogen atom, [H] | 92.2 |
| C-H | COC(=O)C1(S)[CH]SC(COc2ccc(NO)cc2C(F)F)CC1 + hydrogen atom, [H] | 94.9 |
| C-H | COC(=O)C1(S)CCC(COc2ccc(NO)cc2[C](F)F)SC1 + hydrogen atom, [H] | 95.6 |
| C-H | COC(=O)C1(S)CCC([CH]Oc2ccc(NO)cc2C(F)F)SC1 + hydrogen atom, [H] | 97.0 |
| C-H | COC(=O)C1(S)C[CH]C(COc2ccc(NO)cc2C(F)F)SC1 + hydrogen atom, [H] | 99.0 |
| C-H | [CH2]OC(=O)C1(S)CCC(COc2ccc(NO)cc2C(F)F)SC1 + hydrogen atom, [H] | 100.0 |
| C-O | methoxy radical, C[O] + O=[C]C1(S)CCC(COc2ccc(NO)cc2C(F)F)SC1 | 100.3 |
| C-O | COC(=O)C1(S)CCC(C[O])SC1 + ONc1cc[c]c(C(F)F)c1 | 102.0 |
| C-F | COC(=O)C1(S)CCC(COc2ccc(NO)cc2[CH]F)SC1 + fluorine atom, [F] | 107.1 |
| C-C | COC(=O)C1(S)CCC(COc2[c]cc(NO)cc2)SC1 + F[CH]F | 108.1 |
| C-H | COC(=O)C1(S)CCC(COc2[c]cc(NO)cc2C(F)F)SC1 + hydrogen atom, [H] | 113.3 |
| C-H | COC(=O)C1(S)CCC(COc2c[c]c(NO)cc2C(F)F)SC1 + hydrogen atom, [H] | 113.4 |
| C-H | COC(=O)C1(S)CCC(COc2ccc(NO)[c]c2C(F)F)SC1 + hydrogen atom, [H] | 115.6 |

COC(=O)C1CCC(NN)(NO)N1:

| bond | radicals formed | bond dissociation enthalpy (kcal/mol) |
| --- | --- | --- |
| N-O | COC(=O)C1CCC([NH])(NN)N1 + hydroxyl radical, [OH] | 64.5 |
| C-N | COC(=O)C1CC[C](NO)N1 + [NH]N | 67.3 |
| N-N | COC(=O)C1CCC([NH])(NO)N1 + amino radical, [NH2] | 67.8 |
| C-N | COC(=O)C1CC[C](NN)N1 + [NH]O | 71.7 |
| O-H | COC(=O)C1CCC(NN)(N[O])N1 + hydrogen atom, [H] | 75.9 |
| N-H | COC(=O)C1CCC([N]N)(NO)N1 + hydrogen atom, [H] | 80.1 |
| C-H | COC(=O)[C]1CCC(NN)(NO)N1 + hydrogen atom, [H] | 80.6 |
| N-H | COC(=O)C1CCC([N]O)(NN)N1 + hydrogen atom, [H] | 82.0 |
| N-H | COC(=O)C1CCC(N[NH])(NO)N1 + hydrogen atom, [H] | 82.6 |
| C-C | CO[C]=O + NNC1(NO)CC[CH]N1 | 88.0 |
| C-H | COC(=O)C1[CH]CC(NN)(NO)N1 + hydrogen atom, [H] | 99.1 |
| C-H | COC(=O)C1C[CH]C(NN)(NO)N1 + hydrogen atom, [H] | 99.3 |
| N-H | COC(=O)C1CCC(NN)(NO)[N]1 + hydrogen atom, [H] | 100.5 |
| C-O | methoxy radical, C[O] + NNC1(NO)CCC([C]=O)N1 | 100.6 |
| C-H | [CH2]OC(=O)C1CCC(NN)(NO)N1 + hydrogen atom, [H] | 100.6 |